**Electron affinities of radicals, calculated (isolated molecules, 298.15 K, from a machine-learned potential, ±2 kJ/mol)**

| radical | anion | electron affinity (kJ/mol) |
| --- | --- | --- |
| COC(=O)c1cnccc1[O] | COC(=O)c1cnccc1[O-] | 328 |
| [CH2]S(=O)(=O)c1ccncc1C(=O)OC | [CH2-]S(=O)(=O)c1ccncc1C(=O)OC | 263 |